# Acidities, calculated (gas phase, 298.15 K, from a machine-learned potential, ±0.5 kcal/mol)

## O=C(O)C1CC1C=COc1ccccc1

ion formed: atom | deprotonation enthalpy (kcal/mol)
O=C([O-])C1CC1C=COc1ccccc1: O | 339.9
O=C(O)[C-]1CC1C=COc1ccccc1: C | 373.2

## O=C(O)C=CC1CC1

O=C([O-])C=CC1CC1: O | 344.8

## O=C(O)C=CC1CC1Cc1ccccc1

O=C([O-])C=CC1CC1Cc1ccccc1: O | 340.4

## O=C(O)CC1CC1C=CC1CC1

O=C([O-])CC1CC1C=CC1CC1: O | 342.9
O=C(O)[CH-]C1CC1C=CC1CC1: C | 365.2

## O=C(O)CC=CC1CC1F

O=C([O-])CC=CC1CC1F: O | 340.2
O=C(O)[CH-]C=CC1CC1F: C | 349.8

## O=CC1CC1C=CCCO

O=CC1CC1C=CCC[O-]: O | 365.8
O=C[C-]1CC1C=CCCO: C | 369.0